## Proton affinities, computed (gas phase, 298.15 K, from a machine-learned potential, ±0.5 kcal/mol)

### O=S(=O)(NC1CCNC1)c1nncs1

| ion formed | atom | proton affinity (kcal/mol) |
| --- | --- | --- |
| O=S(=O)(NC1CC[NH2+]C1)c1nncs1 | N | 234.3 |
| O=S(=O)(NC1CCNC1)c1[nH+]ncs1 | N | 213.1 |
| O=S(=O)(NC1CCNC1)c1n[nH+]cs1 | N | 209.7 |

### CS(=O)C(=O)C=O

| ion formed | atom | proton affinity (kcal/mol) |
| --- | --- | --- |
| CS(=[OH+])C(=O)C=O | O | 205.0 |

### NC(CS)CC(F)(F)F

| ion formed | atom | proton affinity (kcal/mol) |
| --- | --- | --- |
| [NH3+]C(CS)CC(F)(F)F | N | 215.6 |

### C#CCC=NCC

| ion formed | atom | proton affinity (kcal/mol) |
| --- | --- | --- |
| C#CCC=[NH+]CC | N | 226.3 |

### CC(C)(O)CCc1ccccc1

| ion formed | atom | proton affinity (kcal/mol) |
| --- | --- | --- |
| CC(C)([OH2+])CCc1ccccc1 | O | 206.3 |

### CCCCC(CC)S(C)(=O)=O

| ion formed | atom | proton affinity (kcal/mol) |
| --- | --- | --- |
| CCCCC(CC)S(C)(=O)=[OH+] | O | 198.9 |

### CC(=O)CC=Cc1cccc(C2CC2)c1

| ion formed | atom | proton affinity (kcal/mol) |
| --- | --- | --- |
| CC(=[OH+])CC=Cc1cccc(C2CC2)c1 | O | 206.4 |

### COCC=CC(=O)CC(=O)O

| ion formed | atom | proton affinity (kcal/mol) |
| --- | --- | --- |
| COCC=CC(=[OH+])CC(=O)O | O | 214.0 |

### N#CC1CCCC(c2ccccc2)N1

| ion formed | atom | proton affinity (kcal/mol) |
| --- | --- | --- |
| N#CC1CCCC(c2ccccc2)[NH2+]1 | N | 217.2 |
| [NH+]#CC1CCCC(c2ccccc2)N1 | N | 195.0 |